Deprotonation enthalpies, calculated (gas phase, 298.15 K, ±2 kJ/mol)

CCCS(=O)(=O)NCS:

ion formed: atom; deprotonation enthalpy (kJ/mol)
CCCS(=O)(=O)NC[S-]: S; 1396
CCCS(=O)(=O)[N-]CS: N; 1423
CC[CH-]S(=O)(=O)NCS: C; 1520

CCCS(=O)(=O)NC[N+](=O)[O-]:

CCCS(=O)(=O)[N-]C[N+](=O)[O-]: N; 1380
CCCS(=O)(=O)N[CH-][N+](=O)[O-]: C; 1410
CC[CH-]S(=O)(=O)NC[N+](=O)[O-]: C; 1500

CCCS(=O)(=O)NCc1ccccc1:

CCCS(=O)(=O)[N-]Cc1ccccc1: N; 1441
CC[CH-]S(=O)(=O)NCc1ccccc1: C; 1536

CCNS(=O)(=O)CC:

CC[N-]S(=O)(=O)CC: N; 1455
C[CH-]S(=O)(=O)NCC: C; 1554

CCNS(=O)(=O)CC#N:

CC[N-]S(=O)(=O)CC#N: N; 1402
CCNS(=O)(=O)[CH-]C#N: C; 1414

CCNS(=O)(=O)CC(=O)OC:

CCNS(=O)(=O)[CH-]C(=O)OC: C; 1427
CC[N-]S(=O)(=O)CC(=O)OC: N; 1441